**Computed geometry and vibrations (gas phase, Å, at the energy minimum)**

**COc1cccc2cc(SC)[nH]c12, C10H11NOS**

Frequencies (harmonic, cm-1): 41, 71, 92, 131, 160, 176, 198, 246, 267, 299, 340, 360, 401, 441, 508, 560, 563, 595, 631, 664, 716, 732, 741, 778, 820, 868, 871, 963, 968, 976, 994, 1003, 1077, 1115, 1137, 1184, 1194, 1210, 1218, 1291, 1318, 1350, 1353, 1393, 1430, 1465, 1473, 1483, 1490, 1504, 1517, 1520, 1562, 1630, 1676, 3025, 3051, 3095, 3147, 3152, 3159, 3186, 3203, 3218, 3257, 3679
Zero-point energy: 5.204 eV
Entropy at 298.15 K (vibrations below 60 cm^-1 counted as 60): 460.7 J/(mol K)
Rotational constants (GHz): 1.321, 0.432, 0.342

24
COc1cccc2cc(SC)[nH]c12 C10H11NOS
C -0.296 -0.175 -0.069
S 2.306 -0.652 -2.928
C 0.991 -0.159 -1.896
H -2.478 0.080 2.487
C 3.635 0.394 -2.278
H -0.160 -2.436 3.641
H -2.456 2.188 -1.251
H -0.119 1.342 -3.015
O -0.218 -1.382 1.932
C -0.862 -0.445 1.183
H 4.537 0.118 -2.819
H -3.456 1.720 0.955
C -0.847 0.761 -0.961
N 0.817 -0.719 -0.645
H 3.410 1.442 -2.453
C -0.783 -1.667 3.198
C -2.010 1.462 -0.587
H -1.804 -2.037 3.095
C -2.563 1.196 0.645
H 3.782 0.213 -1.217
H -0.781 -0.781 3.835
C -2.002 0.250 1.534
C -0.010 0.753 -2.121
H 1.369 -1.466 -0.266

**COc1cccc2cc([N+](=O)[O-])[nH]c12, C9H8N2O3**

Frequencies (harmonic, cm-1): 70, 87, 109, 125, 190, 231, 244, 272, 312, 336, 365, 465, 473, 553, 554, 574, 586, 624, 637, 721, 741, 755, 790, 825, 841, 875, 876, 970, 999, 1003, 1076, 1116, 1144, 1184, 1193, 1211, 1218, 1296, 1320, 1355, 1390, 1424, 1458, 1480, 1487, 1505, 1518, 1536, 1573, 1597, 1631, 1680, 3029, 3100, 3166, 3192, 3210, 3221, 3279, 3672
Zero-point energy: 4.492 eV
Entropy at 298.15 K (vibrations below 60 cm^-1 counted as 60): 441.6 J/(mol K)
Rotational constants (GHz): 1.352, 0.461, 0.344

22
COc1cccc2cc([N+](=O)[O-])[nH]c12 C9H8N2O3
H -3.011 0.790 1.286
H -1.165 1.290 -2.556
C 0.108 -0.117 0.226
C 0.076 0.325 -1.105
C -1.084 0.930 -1.542
H -1.149 -0.593 3.268
C -2.159 0.658 0.636
H 0.404 0.033 -3.735
C 0.689 -0.974 2.165
H -3.075 1.570 -1.054
H 1.029 1.623 -3.226
O 1.205 0.106 -1.824
H 2.032 -0.989 0.541
C -0.588 -0.524 2.354
C -0.983 0.037 1.102
O 1.146 -1.817 4.223
C 1.186 0.545 -3.171
N 1.125 -0.738 0.893
N 1.563 -1.618 3.092
H 2.157 0.296 -3.583
O 2.680 -1.925 2.679
C -2.187 1.090 -0.668

**CS(=O)(=O)c1cc2cccc(C#N)c2[nH]1, C10H8N2O2S**

Frequencies (harmonic, cm-1): 36, 70, 82, 124, 140, 188, 213, 253, 273, 303, 326, 356, 405, 446, 480, 497, 516, 543, 563, 572, 600, 628, 654, 691, 756, 781, 798, 842, 874, 930, 957, 979, 987, 988, 1023, 1077, 1123, 1179, 1187, 1223, 1269, 1316, 1343, 1355, 1374, 1391, 1441, 1459, 1461, 1466, 1523, 1563, 1632, 1656, 2276, 3060, 3165, 3179, 3195, 3206, 3217, 3266, 3627
Zero-point energy: 4.532 eV
Entropy at 298.15 K (vibrations below 60 cm^-1 counted as 60): 473.4 J/(mol K)
Rotational constants (GHz): 1.055, 0.354, 0.282

23
CS(=O)(=O)c1cc2cccc(C#N)c2[nH]1 C10H8N2O2S
H -1.678 0.988 3.880
C -1.288 0.973 1.784
C 0.115 -0.128 3.434
H 0.185 -1.365 -4.475
C 0.730 -0.265 1.119
N -0.442 0.679 -0.555
H -1.051 1.291 -1.075
H 1.849 -1.174 2.729
C -1.011 0.643 3.104
C 1.401 -0.546 -0.113
H 0.596 -2.244 -2.972
O 2.304 -0.061 -3.072
H -0.951 -1.340 -3.096
O 0.166 1.212 -3.306
C 0.984 -0.583 2.461
C 0.094 -1.377 -3.391
C 0.660 0.053 -1.094
C -2.429 1.748 1.410
H 0.298 -0.363 4.472
C -0.406 0.510 0.798
H 2.309 -1.102 -0.266
N -3.339 2.367 1.047
S 0.905 0.083 -2.822

**CS(=O)(=O)c1cc2cccc([N+](=O)[O-])c2[nH]1, C9H8N2O4S**

Frequencies (harmonic, cm-1): 35, 60, 78, 93, 144, 190, 198, 219, 269, 273, 314, 331, 362, 386, 467, 474, 509, 520, 558, 569, 586, 641, 657, 672, 746, 753, 781, 810, 816, 844, 883, 943, 958, 979, 988, 992, 1007, 1081, 1119, 1174, 1183, 1204, 1229, 1318, 1342, 1355, 1368, 1389, 1393, 1435, 1459, 1462, 1470, 1520, 1562, 1587, 1618, 1683, 3060, 3165, 3179, 3196, 3213, 3231, 3267, 3639
Zero-point energy: 4.650 eV
Entropy at 298.15 K (vibrations below 60 cm^-1 counted as 60): 487.3 J/(mol K)
Rotational constants (GHz): 0.944, 0.309, 0.246

24
CS(=O)(=O)c1cc2cccc([N+](=O)[O-])c2[nH]1 C9H8N2O4S
C 1.537 1.926 -1.107
H -3.401 -0.889 0.686
N 1.969 -0.277 2.517
O 2.842 0.062 3.297
N -0.145 -0.844 0.385
C -0.414 0.270 -1.558
H 3.196 3.066 -0.383
H -0.212 -1.575 1.074
S -2.184 -1.871 -1.075
C -0.868 -0.759 -0.782
H -4.421 -1.742 -0.507
C -3.584 -1.061 -0.371
H -0.803 0.550 -2.521
C 1.813 0.467 1.280
H -3.756 -0.130 -0.903
C 0.671 0.859 -0.838
H 3.427 1.768 1.721
O -1.909 -3.036 -0.288
C 0.809 0.125 0.368
C 2.660 1.521 1.002
H 1.439 2.488 -2.025
O -2.381 -1.948 -2.488
C 2.520 2.247 -0.188
O 1.194 -1.215 2.703